# Calculated proton affinities of CC(C)(C)c1ccc2cc(S)oc2c1 (gas phase, 298.15 K, ±0.6 kcal/mol)

ion formed                     atom  proton affinity (kcal/mol)
CC(C)(C)c1ccc2cc([SH2+])oc2c1  S     186.9